**Computed isomers of C9H10N2O5 (gas phase, 298.15 K, ±0.7 kcal/mol)**

{"isomer": "O=C(O)O[C@H](c1cnncc1CO)[C@H]1CO1", "enthalpy_above_the_lowest_of_these_kcal_per_mol": 0.0}
{"isomer": "O=C(O)N(CCO)c1ccc([N+](=O)[O-])cc1", "enthalpy_above_the_lowest_of_these_kcal_per_mol": 2.2}
{"isomer": "NCOC(=O)OCc1ccc([N+](=O)[O-])cc1", "enthalpy_above_the_lowest_of_these_kcal_per_mol": 5.1}
{"isomer": "COc1ccc(N[C@H](C(=O)O)[N+](=O)[O-])cc1", "enthalpy_above_the_lowest_of_these_kcal_per_mol": 17.1}